**Electron affinities of radicals, calculated (gas phase, 298.15 K, machine-learned potential, ±0.02 eV)**

| radical | anion | electron affinity (eV) |
| --- | --- | --- |
| COC([O])C(C)O | COC([O-])C(C)O | 2.796 |
| COC(O)C(C)[O] | COC(O)C(C)[O-] | 2.671 |
| COC([O])C(O)CO | COC([O-])C(O)CO | 3.015 |
| COC(O)C([O])CO | COC(O)C([O-])CO | 3.092 |
| COCC(O)[C](O)C(N)=O | COCC(O)[C-](O)C(N)=O | 1.360 |
| COCC(O)C([O])C(N)=O | COCC(O)C([O-])C(N)=O | 3.088 |
| COCC(O)C(O)C([NH])=O | COCC(O)C(O)C([NH-])=O | 3.466 |
| COCC([O])C(O)CCCO | COCC([O-])C(O)CCCO | 3.017 |
| COCC(O)C([O])CCCO | COCC(O)C([O-])CCCO | 3.191 |
| COc1ccc(C([O])C(C)O)cc1 | COc1ccc(C([O-])C(C)O)cc1 | 2.725 |
| COc1ccc(C(O)C(C)[O])cc1 | COc1ccc(C(O)C(C)[O-])cc1 | 2.686 |
| COc1ccc(CC([O])C(O)[N+](=O)[O-])cc1 | COc1ccc(CC([O-])C(O)[N+](=O)[O-])cc1 | 3.458 |
| COc1ccc(CC(O)C([O])[N+](=O)[O-])cc1 | COc1ccc(CC(O)C([O-])[N+](=O)[O-])cc1 | 3.684 |
| CP(C)C([O])C(O)CC(F)(F)F | CP(C)C([O-])C(O)CC(F)(F)F | 2.772 |
| CP(C)C(O)C([O])CC(F)(F)F | CP(C)C(O)C([O-])CC(F)(F)F | 3.162 |